Computed conformers (isolated molecules, atoms numbered as in the SMILES, hydrogens last, machine-learned potential, ±0.4 kJ/mol)

C#CCCOC(=O)/C=C/c1ccc(N)cc1:

conformer	shape	energy above the lowest (kJ/mol)
1	C2-C3-C4-O5 -176°; C3-C4-O5-C6 -81°; C4-O5-C6-O7 0°; O5-C6-C8-C9 -179°; C8-C9-C10-C11 -178°	0.0
2	C2-C3-C4-O5 180°; C3-C4-O5-C6 -180°; C4-O5-C6-O7 0°; O5-C6-C8-C9 -179°; C8-C9-C10-C11 1°	1.3
3	C2-C3-C4-O5 -61°; C3-C4-O5-C6 -79°; C4-O5-C6-O7 -1°; O5-C6-C8-C9 -180°; C8-C9-C10-C11 -1°	1.7
4	C2-C3-C4-O5 -174°; C3-C4-O5-C6 -81°; C4-O5-C6-O7 -1°; O5-C6-C8-C9 -1°; C8-C9-C10-C11 -3°	2.8
5	C2-C3-C4-O5 65°; C3-C4-O5-C6 -179°; C4-O5-C6-O7 -1°; O5-C6-C8-C9 180°; C8-C9-C10-C11 0°	3.2

C#CCCOC(=O)/C=C/c1ccccc1:

conformer	shape	energy above the lowest (kJ/mol)
1	C2-C3-C4-O5 176°; C3-C4-O5-C6 81°; C4-O5-C6-O7 0°; O5-C6-C8-C9 180°; C8-C9-C10-C11 -5°	0.0
2	C2-C3-C4-O5 -179°; C3-C4-O5-C6 -179°; C4-O5-C6-O7 0°; O5-C6-C8-C9 179°; C8-C9-C10-C11 0°	1.1
3	C2-C3-C4-O5 61°; C3-C4-O5-C6 79°; C4-O5-C6-O7 1°; O5-C6-C8-C9 179°; C8-C9-C10-C11 179°	1.4
4	C2-C3-C4-O5 65°; C3-C4-O5-C6 -178°; C4-O5-C6-O7 -1°; O5-C6-C8-C9 179°; C8-C9-C10-C11 -177°	2.8